# Computed conformers (isolated molecules, atoms numbered as in the SMILES, hydrogens last, from a machine-learned potential, ±0.004 eV)

## CC(C)(C)O/N=C\OC[C@@H]1CCCN(C(=O)N[C@@H]2CCCNC2)C1

conformer: shape | relative energy (eV)
1: C1-C2-O5-N6 -62°; C2-O5-N6-C7 171°; N6-C7-O8-C9 -31°; C7-O8-C9-C10 -153°; O8-C9-C10-C11 -57°; N17 on C18 equatorial | 0.000
2: C1-C2-O5-N6 61°; C2-O5-N6-C7 177°; N6-C7-O8-C9 -163°; C7-O8-C9-C10 95°; O8-C9-C10-C11 59°; N17 on C18 axial | 0.184
3: C1-C2-O5-N6 62°; C2-O5-N6-C7 179°; N6-C7-O8-C9 -19°; C7-O8-C9-C10 -169°; O8-C9-C10-C11 -57°; N17 on C18 equatorial | 0.218
4: C1-C2-O5-N6 -179°; C2-O5-N6-C7 -179°; N6-C7-O8-C9 35°; C7-O8-C9-C10 158°; O8-C9-C10-C11 63°; N17 on C18 axial | 0.235
5: C1-C2-O5-N6 61°; C2-O5-N6-C7 -179°; N6-C7-O8-C9 174°; C7-O8-C9-C10 171°; O8-C9-C10-C11 -68°; N17 on C18 axial | 0.252

## CC(C)(C)O/N=C\OC[C@@H]1CCCN(C(=O)N[C@H]2CCCNC2)C1

1: C1-C2-O5-N6 61°; C2-O5-N6-C7 178°; N6-C7-O8-C9 -174°; C7-O8-C9-C10 -179°; O8-C9-C10-C11 64°; N17 on C18 equatorial | 0.000
2: C1-C2-O5-N6 -180°; C2-O5-N6-C7 179°; N6-C7-O8-C9 31°; C7-O8-C9-C10 161°; O8-C9-C10-C11 -176°; N17 on C18 equatorial | 0.006
3: C1-C2-O5-N6 66°; C2-O5-N6-C7 173°; N6-C7-O8-C9 -146°; C7-O8-C9-C10 77°; O8-C9-C10-C11 178°; N17 on C18 equatorial | 0.042
4: C1-C2-O5-N6 62°; C2-O5-N6-C7 -179°; N6-C7-O8-C9 -30°; C7-O8-C9-C10 -161°; O8-C9-C10-C11 63°; N17 on C18 equatorial | 0.093
5: C1-C2-O5-N6 63°; C2-O5-N6-C7 -180°; N6-C7-O8-C9 -27°; C7-O8-C9-C10 -161°; O8-C9-C10-C11 62°; N17 on C18 equatorial | 0.183

## CC(C)(C/C=N/O)c1cc(NO)c(Cl)c([C@@H](F)C=O)c1

1: C1-C2-C4-C5 -65°; C2-C4-C5-N6 115°; C5-N6-O7-H30 -179°; C1-C2-C8-C9 -178°; C9-C10-N11-O12 -26° | 0.000
2: C1-C2-C4-C5 177°; C2-C4-C5-N6 114°; C5-N6-O7-H30 -178°; C1-C2-C8-C9 124°; C9-C10-N11-O12 -27° | 0.005
3: C1-C2-C4-C5 69°; C2-C4-C5-N6 113°; C5-N6-O7-H30 178°; C1-C2-C8-C9 4°; C9-C10-N11-O12 -26° | 0.008
4: C1-C2-C4-C5 178°; C2-C4-C5-N6 115°; C5-N6-O7-H30 -179°; C1-C2-C8-C9 125°; C9-C10-N11-O12 -26° | 0.014
5: C1-C2-C4-C5 67°; C2-C4-C5-N6 118°; C5-N6-O7-H30 179°; C1-C2-C8-C9 -175°; C9-C10-N11-O12 -25° | 0.033